## Electron affinities of radicals (calculated, isolated molecules, 298.15 K, from a machine-learned potential, ±0.5 kcal/mol)

radical,anion,electron affinity (kcal/mol)
[CH2]C(=O)NCC(C)(C)C(=O)O,[CH2-]C(=O)NCC(C)(C)C(=O)O,53.7
CC(=O)NCC(C)(C)C([O])=O,CC(=O)NCC(C)(C)C(=O)[O-],91.3